Calculated bond dissociation enthalpies of C#CCC(=O)Nc1cccc(OC)c1 (isolated molecules, 298.15 K, from a machine-learned potential, ±2 kJ/mol)

| bond | radicals formed | bond dissociation enthalpy (kJ/mol) |
| --- | --- | --- |
| C-H | [C]#CCC(=O)Nc1cccc(OC)c1 + [H] | 559 |
| C-C | [C]#C + [CH2]C(=O)Nc1cccc(OC)c1 | 509 |
| C-H | C#CCC(=O)Nc1[c]ccc(OC)c1 + [H] | 478 |
| C-H | C#CCC(=O)Nc1cc[c]c(OC)c1 + [H] | 477 |
| C-N | C#CCC([NH])=O + COc1c[c]ccc1 | 475 |
| C-H | C#CCC(=O)Nc1c[c]cc(OC)c1 + [H] | 472 |
| C-H | C#CCC(=O)Nc1[c]c(OC)ccc1 + [H] | 472 |
| C-O | C#CCC(=O)Nc1c[c]ccc1 + C[O] | 429 |
| C-H | C#CCC(=O)Nc1cccc(O[CH2])c1 + [H] | 412 |
| N-H | C#CCC(=O)[N]c1cccc(OC)c1 + [H] | 410 |
| C-N | C#CC[C]=O + COc1cccc([NH])c1 | 363 |
| C-H | C#C[CH]C(=O)Nc1cccc(OC)c1 + [H] | 361 |
| C-C | C#C[CH2] + COc1cccc(N[C]=O)c1 | 323 |
| C-O | C#CCC(=O)Nc1cccc([O])c1 + [CH3] | 276 |